A distorted molecule, computed positions (Å) and forces (kcal/mol/Å, ±0.2). Atoms in the order of the SMILES, hydrogens last

O=CC[C@H](Cc1ccccc1)[C@H]1CO1

Energy above the relaxed shape: 11.4 kcal/mol

| atom | x (Å) | y (Å) | z (Å) | Fx (kcal/mol/Å) | Fy (kcal/mol/Å) | Fz (kcal/mol/Å) |
| --- | --- | --- | --- | --- | --- | --- |
| O1 | 0.063 | 2.285 | -1.847 | 55.2 | 15.0 | -37.3 |
| C2 | -0.880 | 2.151 | -1.163 | -62.9 | -26.9 | 39.3 |
| C3 | -1.425 | 0.794 | -0.706 | 8.8 | 31.6 | 46.0 |
| C4 | -0.642 | -0.425 | -1.061 | 33.6 | 40.8 | -41.9 |
| C5 | 0.817 | -0.414 | -0.546 | -0.9 | 13.7 | -33.4 |
| C6 | 0.891 | -0.134 | 0.883 | 12.0 | 10.6 | 59.0 |
| C7 | 1.393 | 1.108 | 1.400 | -28.6 | -51.3 | -4.2 |
| C8 | 1.423 | 1.355 | 2.763 | 3.1 | 2.1 | -30.7 |
| C9 | 1.017 | 0.406 | 3.637 | -11.8 | -32.2 | 46.5 |
| C10 | 0.574 | -0.836 | 3.201 | -12.1 | -12.6 | -23.9 |
| C11 | 0.488 | -1.113 | 1.821 | 11.1 | 9.8 | 7.7 |
| C12 | -0.694 | -0.618 | -2.558 | 17.7 | -1.1 | 2.4 |
| C13 | -0.847 | -1.966 | -3.077 | 17.4 | -33.1 | -9.4 |
| O14 | -1.933 | -1.096 | -3.097 | -19.4 | 20.6 | 4.6 |
| H15 | -1.504 | 3.012 | -0.824 | 5.5 | -1.6 | -1.1 |
| H16 | -1.513 | 0.846 | 0.420 | -0.2 | 3.9 | -22.5 |
| H17 | -2.433 | 0.739 | -1.062 | -17.0 | -3.1 | -7.4 |
| H18 | -1.119 | -1.230 | -0.645 | -28.6 | -48.7 | 25.9 |
| H19 | 1.268 | -1.368 | -0.780 | 1.4 | -9.5 | -0.2 |
| H20 | 1.413 | 0.337 | -1.079 | -7.1 | -3.3 | -1.4 |
| H21 | 1.684 | 1.826 | 0.698 | 11.8 | 24.6 | -19.1 |
| H22 | 1.768 | 2.277 | 3.122 | 10.4 | 26.4 | 8.2 |
| H23 | 1.048 | 0.569 | 4.722 | 0.7 | 3.0 | -12.2 |
| H24 | 0.232 | -1.605 | 3.889 | 5.2 | 6.1 | 0.9 |
| H25 | 0.186 | -2.115 | 1.491 | -0.1 | 11.9 | 1.4 |
| H26 | -0.170 | 0.129 | -3.172 | -8.6 | -8.4 | 6.3 |
| H27 | -0.949 | -2.839 | -2.405 | 4.1 | 14.8 | -7.1 |
| H28 | -0.438 | -2.187 | -4.061 | -0.7 | -2.9 | 3.4 |

Bond to hydrogen, length, relaxed length, force on H away from its neighbour:
C2–H15 1.116 1.107 -4.6
C3–H16 1.131 1.093 -22.2
C3–H17 1.070 1.095 18.6
C4–H18 1.024 1.094 62.1
C5–H19 1.081 1.092 9.0
C5–H20 1.097 1.090 -5.4
C7–H21 1.045 1.083 33.0
C8–H22 1.048 1.080 29.5
C9–H23 1.098 1.080 -11.6
C10–H24 1.087 1.082 -5.4
C11–H25 1.097 1.084 -11.3
C12–H26 1.100 1.084 -13.3
C13–H27 1.106 1.084 -16.4
C13–H28 1.088 1.082 -2.7